**Bond lengths and angles, computed (gas phase, atoms numbered as in the SMILES, hydrogens last)**

CCCC(=O)OCC

bond: length (Å)
- C1-C2: 1.522
- C2-C3: 1.520
- C3-C4: 1.507
- C4=O5: 1.205
- C4-O6: 1.344
- O6-C7: 1.438
- C7-C8: 1.507

angle: value (degrees)
- C1-C2-C3: 112.5
- C2-C3-C4: 112.9
- C3-C4-O5: 125.5
- C3-C4-O6: 111.1
- O5-C4-O6: 123.3
- C4-O6-C7: 115.0
- O6-C7-C8: 107.2

O=[N+]([O-])CCF

bond: length (Å)
- O1=N2: 1.220
- N2-O3: 1.218
- N2-C4: 1.498
- C4-C5: 1.502
- C5-F6: 1.381

angle: value (degrees)
- O1-N2-O3: 125.7
- O1-N2-C4: 117.2
- O3-N2-C4: 117.1
- N2-C4-C5: 111.1
- C4-C5-F6: 109.2